## Enthalpies of isomers (computed, isolated molecules, 298.15 K)

### C7H12O (±0.18 kcal/mol)

isomer	ΔH relative to the lowest isomer listed (kcal/mol)
OC/C=C\CC1CC1	1.8
OC/C=C/CC1CC1	0.0

### C5H8ClFO (±0.4 kcal/mol)

isomer	ΔH relative to the lowest isomer listed (kcal/mol)
CO[C@@]1(Cl)CC[C@@H]1F	27.2
F[C@@H]1CCC[C@@H](Cl)O1	0.0

### C11H10ClNO2 (±0.2 kcal/mol)

isomer	ΔH relative to the lowest isomer listed (kcal/mol)
N#C[C@@](O)(Cc1ccc(Cl)cc1)[C@H]1CO1	0.6
N#C[C@@](O)(Cc1ccc(Cl)cc1)[C@@H]1CO1	0.0

### C4H7NOS (±0.17 kcal/mol)

isomer	ΔH relative to the lowest isomer listed (kcal/mol)
C/C=N\C(=O)CS	1.0
C/C=N/C(=O)CS	0.0

### C4H8N2O2S (±0.4 kcal/mol)

isomer	ΔH relative to the lowest isomer listed (kcal/mol)
CSC/N=C/C[N+](=O)[O-]	39.0
CSC/C=N/C[N+](=O)[O-]	36.5
CSC[C@@H](N=O)C(N)=O	1.8
CC(=O)N[C@@H](CS)N=O	0.0

### C3H6F2O2Si (±0.4 kcal/mol)

isomer	ΔH relative to the lowest isomer listed (kcal/mol)
O=CCO[SiH2]C(F)F	0.1
O=C[SiH2]OCC(F)F	0.0